Calculated positions (pm), relaxed molecules. Atoms in the order of the SMILES, hydrogens last

## O=C(F)/C=C/[C@H](O)Cc1ccccc1

Angles: O1–C2–F3 120°, O1–C2–C4 129°, F3–C2–C4 111°, C2–C4–C5 119°, C4–C5–C6 124°, C5–C6–O7 109°, C5–C6–C8 110°, O7–C6–C8 112°, C6–C8–C9 111°, C8–C9–C10 121°, C8–C9–C14 121°, C10–C9–C14 119°, C9–C10–C11 121°, C10–C11–C12 120°, C11–C12–C13 120°, C12–C13–C14 120°, C9–C14–C13 121°

C6 [C@H]: H17, O7, C8 anticlockwise seen from C5
C4=C5 E: C2 and C6 on opposite sides

{"atoms": ["O", "C", "F", "C", "C", "C", "O", "C", "C", "C", "C", "C", "C", "C", "H", "H", "H", "H", "H", "H", "H", "H", "H", "H", "H"],
 "positions": [[279.9, 415.8, 188.5], [330.8, 313.4, 157.1], [465.4, 303.7, 150.8], [267.5, 185.8, 121.3], [134.4, 176.2, 121.7], [59.4, 52.5, 86.2], [151.7, -50.5, 58.8], [-33.3, 78.7, -33.5], [-110.0, -45.2, -70.6], [-224.3, -81.9, 0.7], [-292.2, -199.3, -29.6], [-246.5, -282.0, -131.8], [-132.9, -246.4, -203.5], [-65.1, -128.7, -172.9], [330.8, 102.3, 96.1], [75.4, 263.1, 148.5], [-3.3, 25.2, 172.1], [102.1, -126.9, 28.1], [-102.0, 159.5, -7.6], [27.9, 112.0, -117.4], [-260.5, -17.7, 80.0], [-380.9, -226.1, 26.1], [-299.5, -373.1, -155.8], [-97.3, -309.8, -283.5], [22.7, -100.8, -229.6]]}

## Cc1ccc(C[C@H](CC=O)OC(F)(F)F)cc1

Angles: C1–C2–C3 121°, C1–C2–C17 121°, C3–C2–C17 118°, C2–C3–C4 121°, C3–C4–C5 121°, C4–C5–C6 120°, C4–C5–C16 118°, C6–C5–C16 121°, C5–C6–C7 114°, C6–C7–C8 115°, C6–C7–O11 109°, C8–C7–O11 105°, C7–C8–C9 114°, C8–C9–O10 125°, C7–O11–C12 115°, O11–C12–F13 113°, O11–C12–F14 109°, O11–C12–F15 113°, F13–C12–F14 108°, F13–C12–F15 106°, F14–C12–F15 108°, C5–C16–C17 121°, C2–C17–C16 121°

C7 [C@H]: H25, C8, O11 anticlockwise seen from C6

{"atoms": ["C", "C", "C", "C", "C", "C", "C", "C", "C", "O", "O", "C", "F", "F", "F", "C", "C", "H", "H", "H", "H", "H", "H", "H", "H", "H", "H", "H", "H", "H"],
 "positions": [[-228.0, -378.7, -71.4], [-142.5, -265.2, -22.5], [-185.8, -180.4, 78.9], [-105.3, -76.4, 124.4], [20.7, -54.0, 69.6], [104.7, 61.7, 116.6], [105.8, 180.5, 20.7], [-30.4, 222.2, -30.6], [-122.5, 275.4, 75.3], [-91.3, 293.2, 190.7], [182.6, 144.8, -97.6], [300.3, 206.3, -109.8], [288.0, 339.2, -122.2], [360.7, 160.3, -218.0], [380.9, 185.7, -4.8], [64.6, -139.2, -32.0], [-16.0, -242.9, -77.1], [-235.6, -378.1, -180.0], [-185.7, -474.9, -42.0], [-328.6, -372.5, -30.3], [-283.4, -195.9, 123.3], [-140.9, -11.9, 204.0], [66.7, 98.2, 212.0], [208.1, 30.9, 131.7], [154.1, 264.9, 69.9], [-79.8, 138.5, -80.4], [-19.0, 300.5, -106.1], [-224.3, 299.8, 40.5], [162.0, -123.7, -76.2], [20.1, -307.7, -156.1]]}

## Cc1ccc(/C=C(/O)C[S@](C)=O)cc1

Angles: C1–C2–C3 121°, C1–C2–C14 121°, C3–C2–C14 118°, C2–C3–C4 121°, C3–C4–C5 121°, C4–C5–C6 123°, C4–C5–C13 118°, C6–C5–C13 119°, C5–C6–C7 126°, C6–C7–O8 120°, C6–C7–C9 125°, O8–C7–C9 115°, C7–C9–S10 112°, C9–S10–C11 98°, C9–S10–O12 106°, C11–S10–O12 107°, C5–C13–C14 121°, C2–C14–C13 121°

C6=C7 E: C5 and O8 on opposite sides

{"atoms": ["C", "C", "C", "C", "C", "C", "C", "O", "C", "S", "C", "O", "C", "C", "H", "H", "H", "H", "H", "H", "H", "H", "H", "H", "H", "H", "H", "H"],
 "positions": [[89.0, 389.7, 193.5], [38.0, 253.8, 154.4], [111.9, 138.7, 180.1], [63.1, 12.7, 146.7], [-60.9, -2.2, 84.2], [-116.3, -133.0, 46.2], [-51.8, -230.1, -20.4], [-114.5, -348.2, -44.5], [86.5, -218.4, -75.8], [90.6, -247.1, -255.5], [-27.6, -120.9, -302.2], [23.2, -379.1, -276.6], [-135.8, 113.7, 60.0], [-87.0, 239.0, 94.1], [69.1, 463.0, 115.5], [40.0, 424.7, 284.5], [196.2, 387.6, 212.1], [208.5, 147.1, 228.4], [120.9, -75.3, 171.7], [-219.6, -153.2, 72.1], [-76.6, -387.7, -125.3], [152.5, -295.6, -35.9], [130.2, -120.4, -58.1], [11.6, -23.5, -273.5], [-38.5, -126.9, -410.2], [-122.5, -140.4, -252.7], [-233.0, 104.7, 13.3], [-146.7, 326.9, 73.4]]}

## CC#C[C@H](O)C(=O)CC1CC1

Angles: C1–C2–C3 179°, C2–C3–C4 178°, C3–C4–O5 112°, C3–C4–C6 110°, O5–C4–C6 110°, C4–C6–O7 118°, C4–C6–C8 119°, O7–C6–C8 123°, C6–C8–C9 114°, C8–C9–C10 119°, C8–C9–C11 119°, C10–C9–C11 60°, C9–C10–C11 60°, C9–C11–C10 60°

C4 [C@H]: H15, O5, C6 anticlockwise seen from C3

{"atoms": ["C", "C", "C", "C", "O", "C", "O", "C", "C", "C", "C", "H", "H", "H", "H", "H", "H", "H", "H", "H", "H", "H", "H"],
 "positions": [[-13.9, -351.7, -164.9], [51.7, -233.3, -110.3], [107.6, -136.3, -65.5], [172.5, -17.5, -8.8], [309.7, -36.3, 11.7], [104.4, 20.2, 123.5], [173.3, 31.1, 222.5], [-44.7, 41.5, 124.4], [-94.7, 121.9, 7.0], [-74.6, 270.8, 7.9], [-212.2, 212.9, 26.6], [-121.6, -345.6, -151.0], [6.4, -361.5, -271.4], [21.9, -441.5, -114.9], [156.8, 66.7, -77.1], [323.3, -21.8, 106.4], [-69.4, 90.6, 218.5], [-91.5, -57.3, 124.9], [-87.9, 72.7, -89.1], [-52.6, 320.1, -85.6], [-26.3, 313.7, 94.6], [-255.5, 217.5, 125.4], [-282.6, 222.9, -54.5]]}